Electron affinities of radicals (calculated, gas phase, 298.15 K, ±1.8 kJ/mol)

radical: anion | electron affinity (kJ/mol)
COC([O])CN: COC([O-])CN | 240
COC([O])CO: COC([O-])CO | 268
COC(O)C[O]: COC(O)C[O-] | 250
COC([O])COc1ccccc1: COC([O-])COc1ccccc1 | 266